Conformers, calculated (gas phase, atoms numbered as in the SMILES, hydrogens last, ±0.4 kJ/mol)

O=C(O)CNC(=O)Nc1ccncc1:

conformer  shape                                                                                                                     energy above the lowest (kJ/mol)
1          O1-C2-O3-H15 1°; O1-C2-C4-N5 6°; C2-C4-N5-C6 -160°; C4-N5-C6-O7 -9°; N5-C6-N8-C9 178°                                     0.00
2          O1-C2-O3-H15 0°; O1-C2-C4-N5 10°; C2-C4-N5-C6 79°; C4-N5-C6-O7 13°; N5-C6-N8-C9 -179°                                     1.91
3          O1-C2-O3-H15 0°; O1-C2-C4-N5 5°; C2-C4-N5-C6 -172°; C4-N5-C6-O7 -7°; N5-C6-N8-C9 3°                                       5.05
4          O1-C2-O3-H15 179°; O1-C2-C4-N5 120°; C2-C4-N5-C6 77°; C4-N5-C6-O7 -3°; N5-C6-N8-C9 174°; hydrogen bond O3-H···O7 1.78 Å   7.26
5          O1-C2-O3-H15 2°; O1-C2-C4-N5 36°; C2-C4-N5-C6 -90°; C4-N5-C6-O7 -143°; N5-C6-N8-C9 -179°; hydrogen bond N8-H···O1 1.94 Å  8.11

C#CC(=O)CCC(=O)N(C)C:

conformer  shape                                                                    energy above the lowest (kJ/mol)
1          C2-C3-C5-C6 167°; C3-C5-C6-C7 -69°; C5-C6-C7-O8 -9°; C6-C7-N9-C10 -175°  0.00
2          C2-C3-C5-C6 179°; C3-C5-C6-C7 -180°; C5-C6-C7-O8 0°; C6-C7-N9-C10 -176°  2.23
3          C2-C3-C5-C6 -28°; C3-C5-C6-C7 -60°; C5-C6-C7-O8 -1°; C6-C7-N9-C10 -9°    7.52